## Conformers of CC(=O)Nc1ccc(C(=O)O)cc1NN (computed, gas phase, atoms numbered as in the SMILES, hydrogens last, ±0.1 kcal/mol)

conformer,shape,energy above the lowest (kcal/mol)
1,C1-C2-N4-C5 -175°; C2-N4-C5-C6 11°; C7-C8-C9-O10 178°; C8-C9-O11-H22 180°; C12-C13-N14-N15 126°,0.00
2,C1-C2-N4-C5 175°; C2-N4-C5-C6 -131°; C7-C8-C9-O10 180°; C8-C9-O11-H22 -180°; C12-C13-N14-N15 9°; hydrogen bond N14-H···O3 1.87 Å,0.41
3,C1-C2-N4-C5 176°; C2-N4-C5-C6 -13°; C7-C8-C9-O10 1°; C8-C9-O11-H22 -180°; C12-C13-N14-N15 -126°,0.50
4,C1-C2-N4-C5 -178°; C2-N4-C5-C6 19°; C7-C8-C9-O10 179°; C8-C9-O11-H22 -180°; C12-C13-N14-N15 -8°,0.80
5,C1-C2-N4-C5 178°; C2-N4-C5-C6 -16°; C7-C8-C9-O10 179°; C8-C9-O11-H22 -180°; C12-C13-N14-N15 -2°,2.21